Reaction enthalpies from bond strengths, computed (isolated molecules, 298.15 K, bond dissociation enthalpies in kJ/mol, from a machine-learned potential, ±3 kJ/mol)

CCOc1cccs1 + N → Nc1cccs1 + CCO
Broken: C-O in CCOc1cccs1 430.2, N-H in N 448.6
Formed: C-N in Nc1cccs1 438.2, O-H in CCO 438.5
ΔH = 878.8 - 876.7 = 2.1 kJ/mol

CCOc1ccnc(CC(O)c2nncc3ccccc23)c1 + Cl → CCOc1cc(Cl)nc(CC(O)c2nncc3ccccc23)c1 + [H][H]
Broken: C-H in CCOc1ccnc(CC(O)c2nncc3ccccc23)c1 450.7, Cl-H in Cl 431.1
Formed: C-Cl in CCOc1cc(Cl)nc(CC(O)c2nncc3ccccc23)c1 391.4, H-H in [H][H] 435.4
ΔH = 881.8 - 826.8 = 55.0 kJ/mol

CCOc1ccnc2c1CCCC2 + CCl → C + CCOc1cc(Cl)nc2c1CCCC2
Broken: H-C in CCOc1ccnc2c1CCCC2 446.1, C-Cl in CCl 349.7
Formed: H-C in C 438.0, C-Cl in CCOc1cc(Cl)nc2c1CCCC2 389.5
ΔH = 795.8 - 827.5 = -31.7 kJ/mol